# Geometry (calculated, isolated molecules, Å, at the energy minimum)

## Fc1ccc([C@@H]2C[N@@]2S)cc1, C8H8FNS

Rotational constants (GHz): 3.172, 0.408, 0.392

19
Fc1ccc([C@@H]2C[N@@]2S)cc1 C8H8FNS
F -0.158 2.559 -3.373
C -0.049 1.723 -2.327
C -0.820 1.958 -1.202
C -0.703 1.092 -0.123
C 0.173 0.008 -0.173
C 0.282 -0.941 0.962
C -0.923 -1.559 1.598
N -0.192 -0.495 2.270
S 0.732 -0.876 3.651
C 0.939 -0.194 -1.319
C 0.833 0.663 -2.409
H -1.489 2.806 -1.179
H -1.279 1.265 0.776
H 1.179 -1.550 0.970
H -0.827 -2.560 1.998
H -1.903 -1.282 1.232
H 1.156 -2.113 3.313
H 1.628 -1.027 -1.363
H 1.421 0.521 -3.303

## CN(C)/C(=N\c1cnccn1)c1cccc(S(N)(=O)=O)c1, C13H15N5O2S

Rotational constants (GHz): 0.776, 0.127, 0.120

36
CN(C)/C(=N\c1cnccn1)c1cccc(S(N)(=O)=O)c1 C13H15N5O2S
C 0.707 1.845 1.868
N -0.116 1.151 0.902
C -1.490 1.622 0.854
C 0.426 0.401 -0.101
N 1.646 0.412 -0.529
C 2.492 1.498 -0.385
C 3.859 1.257 -0.139
N 4.754 2.228 -0.078
C 4.295 3.471 -0.290
C 2.960 3.712 -0.555
N 2.043 2.738 -0.598
C -0.452 -0.651 -0.688
C -0.325 -0.971 -2.039
C -1.110 -1.969 -2.604
C -2.020 -2.671 -1.822
C -2.125 -2.360 -0.471
S -3.264 -3.246 0.539
N -2.363 -4.466 1.169
O -3.626 -2.392 1.625
O -4.235 -3.834 -0.325
C -1.358 -1.354 0.102
H 0.911 2.875 1.571
H 0.174 1.846 2.820
H 1.650 1.321 1.997
H -1.998 1.414 1.797
H -1.496 2.701 0.684
H -2.033 1.145 0.047
H 4.199 0.240 0.006
H 5.014 4.277 -0.254
H 2.606 4.719 -0.739
H 0.396 -0.427 -2.632
H -1.017 -2.198 -3.656
H -2.651 -3.439 -2.245
H -2.308 -4.403 2.175
H -2.677 -5.368 0.843
H -1.469 -1.124 1.152

## O/N=C(/CF)C1CCC1, C6H10FNO

Rotational constants (GHz): 1.897, 1.458, 0.963

19
O/N=C(/CF)C1CCC1 C6H10FNO
O -2.752 -0.079 -0.485
N -2.132 -0.993 0.375
C -0.907 -0.680 0.583
C -0.186 -1.613 1.499
F 0.853 -2.234 0.809
C -0.214 0.491 -0.027
C 1.185 0.925 0.468
C 1.532 1.278 -0.995
C 0.398 0.333 -1.445
H -3.647 -0.422 -0.532
H -0.865 -2.381 1.861
H 0.261 -1.077 2.336
H -0.896 1.341 -0.030
H 1.770 0.072 0.805
H 1.229 1.716 1.214
H 1.292 2.316 -1.219
H 2.540 1.062 -1.339
H 0.764 -0.682 -1.592
H -0.224 0.626 -2.286

## O/N=C(\CF)C1CCC1, C6H10FNO

Rotational constants (GHz): 2.270, 1.227, 0.861

19
O/N=C(\CF)C1CCC1 C6H10FNO
O 1.156 2.401 -1.649
N 0.276 1.326 -1.390
C 0.769 0.564 -0.491
C 2.100 0.857 0.140
F 2.408 -0.117 1.074
C -0.013 -0.624 -0.052
C -0.666 -0.592 1.356
C -1.862 -1.360 0.751
C -1.411 -0.878 -0.646
H 0.685 2.888 -2.328
H 2.885 0.873 -0.615
H 2.082 1.823 0.641
H 0.612 -1.515 -0.132
H -0.113 -1.044 2.174
H -0.948 0.427 1.623
H -2.859 -1.084 1.083
H -1.734 -2.435 0.861
H -1.886 0.062 -0.919
H -1.484 -1.571 -1.480

## c1ccc2c3c(oc2c1)CCC3, C11H10O

Rotational constants (GHz): 2.536, 0.698, 0.554

22
c1ccc2c3c(oc2c1)CCC3 C11H10O
C 1.273 -3.236 -0.041
C 0.010 -3.213 0.563
C -0.704 -2.030 0.699
C -0.134 -0.849 0.220
C -0.505 0.540 0.144
C 0.525 1.164 -0.454
O 1.555 0.338 -0.791
C 1.138 -0.905 -0.378
C 1.862 -2.074 -0.527
C 0.410 2.640 -0.564
C -1.090 2.813 -0.191
C -1.550 1.527 0.561
H 1.800 -4.174 -0.133
H -0.416 -4.137 0.927
H -1.680 -2.025 1.164
H 2.834 -2.076 -0.995
H 0.636 3.026 -1.557
H 1.072 3.140 0.145
H -1.666 2.903 -1.110
H -1.262 3.713 0.395
H -1.545 1.672 1.643
H -2.563 1.243 0.277

## N[C@@H](C=O)C(=O)OCC(=O)O, C5H7NO5

Rotational constants (GHz): 2.147, 0.667, 0.585

18
N[C@@H](C=O)C(=O)OCC(=O)O C5H7NO5
N 2.116 -1.979 0.509
C 0.740 -1.568 0.584
C 0.347 -0.989 1.946
O 1.113 -0.973 2.873
C 0.399 -0.547 -0.474
O 1.195 0.097 -1.099
O -0.939 -0.434 -0.610
C -1.351 0.669 -1.396
C -1.177 1.950 -0.611
O -0.773 2.017 0.515
O -1.555 3.004 -1.349
H 2.629 -1.308 -0.049
H 2.508 -1.957 1.443
H 0.050 -2.408 0.432
H -0.685 -0.619 2.031
H -0.784 0.734 -2.322
H -2.403 0.520 -1.619
H -1.428 3.791 -0.803